**Enthalpies of isomers (computed, isolated molecules, 298.15 K)**

C7H13O2PS (±0.009 eV)

isomer	enthalpy above the lowest of these (eV)
CP(C)/C=C\C=C\S(C)(=O)=O	0.062
CP(C)/C=C\C=C/S(C)(=O)=O	0.152
CP(C)/C=C/C=C\S(C)(=O)=O	0.081
CP(C)/C=C/C=C/S(C)(=O)=O	0.000

C15H14BrN3O3S (±0.014 eV)

isomer	enthalpy above the lowest of these (eV)
C[C@@H](Sc1cc(C=O)cc(/C=N/O)c1)[C@@]1(Br)CCc2onnc21	0.007
C[C@@H](Sc1cc(C=O)cc(/C=N/O)c1)[C@]1(Br)CCc2onnc21	0.000
C[C@@H](Sc1cc(C=O)cc(/C=N\O)c1)[C@]1(Br)CCc2onnc21	0.197

C5H6ClNO2 (±0.008 eV)

isomer	enthalpy above the lowest of these (eV)
C[C@@H]1C(=O)NC(=O)[C@@H]1Cl	0.057
C[C@@H]1C(=O)NC(=O)[C@H]1Cl	0.000

C16H30NO3PS (±0.014 eV)

isomer	enthalpy above the lowest of these (eV)
CP(C)[C@@H]1CCCC[C@@H](/N=C\[C@@H]2COC[C@H]2S(C)(=O)=O)CC1	0.153
CP(C)[C@@H]1CCCC[C@@H](/N=C/[C@@H]2COC[C@H]2S(C)(=O)=O)CC1	0.000
CP(C)[C@@H]1CCCC[C@@H](/N=C\[C@H]2COC[C@@H]2S(C)(=O)=O)CC1	0.124
CP(C)[C@@H]1CCCC[C@@H](/N=C/[C@@H]2COC[C@@H]2S(C)(=O)=O)CC1	0.057

C16H21N3O2S (±0.04 eV)

isomer	enthalpy above the lowest of these (eV)
C=C[C@@H]1C[C@@H](/C=N/[C@@]23CCCc4snnc4[C@H]2CCCO3)O1	2.714
CS(=O)(=O)c1cc(NCC2CCCCC2)cc2nccnc12	0.000
CSc1c(/C=C/[C@@H]2CNCN2)ccc(NC(C)=O)c1C(C)=O	0.408
C#C[C@@H]1C[C@H](C)[C@@](NC(=O)Nc2ccccc2S)(N(C)C)O1	1.230
CCO/N=C/c1cnc(SC[C@@]2(C)CCOC2)c2[nH]ccc12	1.742

C12H20BrN7O2S (±0.014 eV)

isomer	enthalpy above the lowest of these (eV)
CN[C@@H]1CNC[C@](Br)(N(C(C)=O)C(=O)n2nnnc2SC)[C@@H]1C	0.000
CN[C@@H]1CNC[C@](Br)(N(C(C)=O)C(=O)n2nnnc2SC)[C@H]1C	0.028
CN[C@@H]1CNC[C@@](Br)(N(C(C)=O)C(=O)n2nnnc2SC)[C@H]1C	0.153
CN[C@@H]1CNC[C@@](Br)(N(C(C)=O)C(=O)n2nnnc2SC)[C@@H]1C	0.002

C7H9FN2 (±0.02 eV)

isomer	enthalpy above the lowest of these (eV)
CC(C)c1cnc(F)cn1	0.318
CC(C)c1nccc(F)n1	0.000
CN(C)c1cnccc1F	1.085

C7H10N2O2S (±0.02 eV)

isomer	enthalpy above the lowest of these (eV)
CCO[C@@H]1CCSc2nonc21	2.048
C#CS[C@@H]1CNCO[C@@H]1C(N)=O	1.181
CS(=O)(=O)c1cccc(CN)n1	0.000
CS[C@@H](C[N+](=O)[O-])c1cc[nH]c1	2.342
CC#CC[C@@](N)(C#N)S(C)(=O)=O	1.729